Bond lengths and angles (calculated, gas phase, atoms numbered as in the SMILES, hydrogens last)

c1ccc(C2COOC2)cc1

bond: length (Å)
C1:C2: 1.389
C2:C3: 1.392
C3:C4: 1.392
C4-C5: 1.505
C5-C6: 1.540
C6-O7: 1.421
O7-O8: 1.456
O8-C9: 1.420
C4:C10: 1.398
C10:C11: 1.388
C11:C1: 1.392
C9-C5: 1.541

angle: value (degrees)
C2-C1-C11: 119.6
C1-C2-C3: 120.0
C2-C3-C4: 120.8
C3-C4-C5: 120.7
C3-C4-C10: 118.8
C5-C4-C10: 120.5
C4-C5-C6: 114.4
C4-C5-C9: 113.3
C6-C5-C9: 100.0
C5-C6-O7: 105.3
C6-O7-O8: 101.4
O7-O8-C9: 101.4
O8-C9-C5: 105.5
C4-C10-C11: 120.6

c1csc(C2COOC2)c1

bond: length (Å)
C1:C2: 1.364
C2:S3: 1.713
S3:C4: 1.725
C4-C5: 1.494
C5-C6: 1.542
C6-O7: 1.418
O7-O8: 1.456
O8-C9: 1.420
C4:C10: 1.367
C10:C1: 1.423
C9-C5: 1.542

angle: value (degrees)
C2-C1-C10: 112.2
C1-C2-S3: 111.7
C2-S3-C4: 92.2
S3-C4-C5: 121.9
S3-C4-C10: 110.6
C5-C4-C10: 127.4
C4-C5-C6: 114.0
C4-C5-C9: 115.1
C6-C5-C9: 100.0
C5-C6-O7: 105.2
C6-O7-O8: 101.3
O7-O8-C9: 101.3
O8-C9-C5: 105.1
C4-C10-C1: 113.2

C#CC[C@@H]1OCOO1

bond: length (Å)
C1#C2: 1.205
C2-C3: 1.459
C3-C4: 1.520
C4-O5: 1.415
O5-C6: 1.410
C6-O7: 1.403
O7-O8: 1.457
O8-C4: 1.416

angle: value (degrees)
C1-C2-C3: 178.1
C2-C3-C4: 111.6
C3-C4-O5: 109.6
C3-C4-O8: 113.0
O5-C4-O8: 105.4
C4-O5-C6: 105.0
O5-C6-O7: 105.1
C6-O7-O8: 98.4
O7-O8-C4: 100.5